Electron affinities of radicals, computed (gas phase, 298.15 K, ±0.5 kcal/mol)

| radical | anion | electron affinity (kcal/mol) |
| --- | --- | --- |
| C1[N]CC2CCC2O1 | C1[N-]CC2CCC2O1 | 29.6 |
| CC(C)(C)c1cccc(N[CH]C#N)c1 | CC(C)(C)c1cccc(N[CH-]C#N)c1 | 33.0 |
| [CH2]S(=O)C1=NNCC1 | [CH2-]S(=O)C1=NNCC1 | 45.8 |
| CS(=O)C1=N[N]CC1 | CS(=O)C1=N[N-]CC1 | 46.0 |
| CC(C)(C)c1cccc([N]CC#N)c1 | CC(C)(C)c1cccc([N-]CC#N)c1 | 51.8 |
| [CH2]C(=O)c1cc(C(N)=O)cc(-c2ccccc2)c1 | [CH2-]C(=O)c1cc(C(N)=O)cc(-c2ccccc2)c1 | 56.1 |
| C[N]c1ncno1 | C[N-]c1ncno1 | 61.0 |
| [C]#CC1CCCC(CC)O1 | [C-]#CC1CCCC(CC)O1 | 73.0 |
| CC(=O)c1cc(C([NH])=O)cc(-c2ccccc2)c1 | CC(=O)c1cc(C([NH-])=O)cc(-c2ccccc2)c1 | 78.0 |
| [C]#Cc1ccncc1 | [C-]#Cc1ccncc1 | 82.8 |